Tautomers (calculated, isolated molecules, 298.15 K, machine-learned potential, ±0.02 eV):

{"tautomer_a": "N=C(O)C1CCc2nocc2C1", "tautomer_b": "NC(=O)C1CCc2nocc2C1", "delta_h_a_to_b_ev": -0.502, "delta_g_a_to_b_ev": -0.535, "b_at_equilibrium": ">99"}
{"tautomer_a": "NC(O)=C1CCc2nocc2C1", "tautomer_b": "NC(=O)C1CCc2nocc2C1", "delta_h_a_to_b_ev": -1.018, "delta_g_a_to_b_ev": -1.041, "b_at_equilibrium": ">99"}